Conformers (calculated, gas phase, atoms numbered as in the SMILES, hydrogens last, machine-learned potential, ±0.1 kcal/mol):

**C#CNc1c([N+](=O)[O-])nnn1B(O)O**

| conformer | shape | energy above the lowest (kcal/mol) |
| --- | --- | --- |
| 1 | C2-N3-C4-C5 -149°; C4-C5-N6-O7 -4°; N10-N11-B12-O13 3°; N11-B12-O13-H17 -1°; N11-B12-O14-H18 -11°; hydrogen bond N3-H···O7 1.98 Å; hydrogen bond O13-H···N10 2.12 Å | 0.00 |
| 2 | C2-N3-C4-C5 144°; C4-C5-N6-O7 4°; N10-N11-B12-O13 -16°; N11-B12-O13-H17 3°; N11-B12-O14-H18 -178°; hydrogen bond N3-H···O7 2.01 Å; hydrogen bond O13-H···N10 2.23 Å | 0.41 |
| 3 | C2-N3-C4-C5 28°; C4-C5-N6-O7 20°; N10-N11-B12-O13 179°; N11-B12-O13-H17 -180°; N11-B12-O14-H18 0°; hydrogen bond N3-H···O13 2.06 Å; hydrogen bond O14-H···N10 2.29 Å | 1.71 |
| 4 | C2-N3-C4-C5 -30°; C4-C5-N6-O7 -20°; N10-N11-B12-O13 -176°; N11-B12-O13-H17 -179°; N11-B12-O14-H18 -179°; hydrogen bond N3-H···O13 2.00 Å | 9.51 |

**C#CNc1cc(CC)ccc1N**

| conformer | shape | energy above the lowest (kcal/mol) |
| --- | --- | --- |
| 1 | C2-N3-C4-C5 5°; C5-C6-C7-C8 90°; C10-C11-N12-H23 124° | 0.00 |
| 2 | C2-N3-C4-C5 5°; C5-C6-C7-C8 -80°; C10-C11-N12-H23 124° | 0.00 |
| 3 | C2-N3-C4-C5 5°; C5-C6-C7-C8 157°; C10-C11-N12-H23 2° | 0.90 |

**C#CNc1cc(O)c(NCO)cc1OCNN**

| conformer | shape | energy above the lowest (kcal/mol) |
| --- | --- | --- |
| 1 | C2-N3-C4-C5 -5°; C5-C6-O7-H21 -1°; C6-C8-N9-C10 -155°; C8-N9-C10-O11 -82°; N9-C10-O11-H25 -47° | 0.00 |
| 2 | C2-N3-C4-C5 8°; C5-C6-O7-H21 -1°; C6-C8-N9-C10 -152°; C8-N9-C10-O11 -82°; N9-C10-O11-H25 -49° | 1.51 |
| 3 | C2-N3-C4-C5 -5°; C5-C6-O7-H21 174°; C6-C8-N9-C10 58°; C8-N9-C10-O11 -95°; N9-C10-O11-H25 -56°; hydrogen bond O7-H···O11 1.81 Å | 2.16 |
| 4 | C2-N3-C4-C5 -7°; C5-C6-O7-H21 -176°; C6-C8-N9-C10 -58°; C8-N9-C10-O11 95°; N9-C10-O11-H25 57°; hydrogen bond O7-H···O11 1.81 Å | 3.07 |
| 5 | C2-N3-C4-C5 8°; C5-C6-O7-H21 2°; C6-C8-N9-C10 156°; C8-N9-C10-O11 -64°; N9-C10-O11-H25 58° | 3.22 |

**C#CNc1cc(OC(F)(F)F)cnn1**

| conformer | shape | energy above the lowest (kcal/mol) |
| --- | --- | --- |
| 1 | C2-N3-C4-C5 1°; C5-C6-O7-C8 4°; C6-O7-C8-F9 59° | 0.00 |
| 2 | C2-N3-C4-C5 0°; C5-C6-O7-C8 -175°; C6-O7-C8-F9 58° | 0.64 |
| 3 | C2-N3-C4-C5 0°; C5-C6-O7-C8 -84°; C6-O7-C8-F9 64° | 1.26 |